# Electron affinities of radicals, computed (gas phase, 298.15 K, from a machine-learned potential, ±0.5 kcal/mol)

{"radical": "[C]#Cc1cccc(O)n1", "anion": "[C-]#Cc1cccc(O)n1", "electron_affinity_kcal_per_mol": 79.0}
{"radical": "C#Cc1cccc([O])n1", "anion": "C#Cc1cccc([O-])n1", "electron_affinity_kcal_per_mol": 67.8}
{"radical": "[C]#Cc1cccc(S)n1", "anion": "[C-]#Cc1cccc(S)n1", "electron_affinity_kcal_per_mol": 80.6}
{"radical": "C#Cc1cccc([S])n1", "anion": "C#Cc1cccc([S-])n1", "electron_affinity_kcal_per_mol": 64.0}
{"radical": "C=Cc1cccc([NH])n1", "anion": "C=Cc1cccc([NH-])n1", "electron_affinity_kcal_per_mol": 48.5}
{"radical": "CCc1cccc([NH])n1", "anion": "CCc1cccc([NH-])n1", "electron_affinity_kcal_per_mol": 46.0}
{"radical": "CCc1cccc([O])n1", "anion": "CCc1cccc([O-])n1", "electron_affinity_kcal_per_mol": 61.7}
{"radical": "CCc1cccc([S])n1", "anion": "CCc1cccc([S-])n1", "electron_affinity_kcal_per_mol": 59.6}